Conformers (calculated, gas phase, atoms numbered as in the SMILES, hydrogens last, ±0.004 eV)

CC(=O)c1nc(CCO)oc1/N=C\c1cc(C)cnn1:

| conformer | shape | energy above the lowest (eV) |
| --- | --- | --- |
| 1 | C1-C2-C4-N5 -2°; N5-C6-C7-C8 -14°; C6-C7-C8-O9 62°; C7-C8-O9-H28 -63°; O10-C11-N12-C13 -130°; hydrogen bond O9-H···N5 2.13 Å | 0.000 |
| 2 | C1-C2-C4-N5 -3°; N5-C6-C7-C8 -12°; C6-C7-C8-O9 62°; C7-C8-O9-H28 -63°; O10-C11-N12-C13 -131°; hydrogen bond O9-H···N5 2.14 Å | 0.002 |
| 3 | C1-C2-C4-N5 -3°; N5-C6-C7-C8 -109°; C6-C7-C8-O9 -178°; C7-C8-O9-H28 -70°; O10-C11-N12-C13 -130° | 0.140 |
| 4 | C1-C2-C4-N5 12°; N5-C6-C7-C8 13°; C6-C7-C8-O9 -63°; C7-C8-O9-H28 64°; O10-C11-N12-C13 60°; hydrogen bond O9-H···N5 2.15 Å | 0.141 |
| 5 | C1-C2-C4-N5 -180°; N5-C6-C7-C8 -3°; C6-C7-C8-O9 -60°; C7-C8-O9-H28 72°; O10-C11-N12-C13 -52°; hydrogen bond O9-H···N5 2.22 Å | 0.141 |

C=C/C=C(/C(=O)C#N)c1ccc(N)cc1:

| conformer | shape | energy above the lowest (eV) |
| --- | --- | --- |
| 1 | C1-C2-C3-C4 -180°; C3-C4-C5-O6 -180°; C3-C4-C9-C10 90°; C11-C12-N13-H22 27° | 0.000 |
| 2 | C1-C2-C3-C4 180°; C3-C4-C5-O6 0°; C3-C4-C9-C10 -90°; C11-C12-N13-H22 -26° | 0.049 |
| 3 | C1-C2-C3-C4 -28°; C3-C4-C5-O6 -178°; C3-C4-C9-C10 -57°; C11-C12-N13-H22 -157° | 0.140 |
| 4 | C1-C2-C3-C4 20°; C3-C4-C5-O6 6°; C3-C4-C9-C10 -112°; C11-C12-N13-H22 -25° | 0.199 |

C=C/C=C(\C(=O)C#N)c1ccc(N)cc1:

| conformer | shape | energy above the lowest (eV) |
| --- | --- | --- |
| 1 | C1-C2-C3-C4 -179°; C3-C4-C5-O6 29°; C3-C4-C9-C10 -138°; C11-C12-N13-H22 25° | 0.000 |
| 2 | C1-C2-C3-C4 180°; C3-C4-C5-O6 161°; C3-C4-C9-C10 -40°; C11-C12-N13-H22 -25° | 0.060 |
| 3 | C1-C2-C3-C4 42°; C3-C4-C5-O6 -130°; C3-C4-C9-C10 -38°; C11-C12-N13-H22 -157° | 0.191 |
| 4 | C1-C2-C3-C4 -41°; C3-C4-C5-O6 128°; C3-C4-C9-C10 36°; C11-C12-N13-H22 -159° | 0.194 |

Cc1nc(O[C@H](C[C@H](O)N(C)C)c2nccs2)no1:

| conformer | shape | energy above the lowest (eV) |
| --- | --- | --- |
| 1 | N3-C4-O5-C6 -8°; C4-O5-C6-C7 -79°; O5-C6-C7-C8 -171°; C6-C7-C8-O9 -44°; C7-C8-O9-H27 83°; hydrogen bond O9-H···N14 2.08 Å | 0.000 |
| 2 | N3-C4-O5-C6 -179°; C4-O5-C6-C7 -161°; O5-C6-C7-C8 59°; C6-C7-C8-O9 -180°; C7-C8-O9-H27 -171° | 0.025 |
| 3 | N3-C4-O5-C6 -179°; C4-O5-C6-C7 -77°; O5-C6-C7-C8 -51°; C6-C7-C8-O9 -75°; C7-C8-O9-H27 -175° | 0.044 |
| 4 | N3-C4-O5-C6 -18°; C4-O5-C6-C7 -138°; O5-C6-C7-C8 57°; C6-C7-C8-O9 173°; C7-C8-O9-H27 159° | 0.045 |
| 5 | N3-C4-O5-C6 -180°; C4-O5-C6-C7 -79°; O5-C6-C7-C8 180°; C6-C7-C8-O9 -66°; C7-C8-O9-H27 -178° | 0.056 |

C#CC[C@H]1C(=O)NC(=O)[C@H]1CCl:

| conformer | shape | energy above the lowest (eV) |
| --- | --- | --- |
| 1 | C2-C3-C4-C5 -58°; C8-C10-C11-Cl12 -172° | 0.000 |
| 2 | C2-C3-C4-C5 174°; C8-C10-C11-Cl12 56° | 0.006 |
| 3 | C2-C3-C4-C5 66°; C8-C10-C11-Cl12 -173° | 0.151 |
| 4 | C2-C3-C4-C5 76°; C8-C10-C11-Cl12 59° | 0.160 |
| 5 | C2-C3-C4-C5 -61°; C8-C10-C11-Cl12 -80° | 0.165 |

C=Cc1cccc(C(=O)CS(C)(=O)=O)c1:

| conformer | shape | energy above the lowest (eV) |
| --- | --- | --- |
| 1 | C1-C2-C3-C4 160°; C6-C7-C8-O9 -16°; C7-C8-C10-S11 95°; C8-C10-S11-C12 61° | 0.000 |
| 2 | C1-C2-C3-C4 -1°; C6-C7-C8-O9 -166°; C7-C8-C10-S11 -96°; C8-C10-S11-C12 -63° | 0.017 |
| 3 | C1-C2-C3-C4 2°; C6-C7-C8-O9 15°; C7-C8-C10-S11 -97°; C8-C10-S11-C12 -64° | 0.019 |
| 4 | C1-C2-C3-C4 173°; C6-C7-C8-O9 164°; C7-C8-C10-S11 97°; C8-C10-S11-C12 63° | 0.019 |